## Tautomers, calculated (gas phase, 298.15 K, machine-learned potential, ±0.4 kcal/mol)

{"tautomer_a": "CC(C)C1=C(O)OCC1", "tautomer_b": "CC(C)C1CCOC1=O", "delta_h_a_to_b_kcal_per_mol": -24.3, "delta_g_a_to_b_kcal_per_mol": -23.5, "b_at_equilibrium": ">99"}